Calculated reaction thermochemistry (isolated molecules, 298.15 K, from a machine-learned potential, ±0.5 kcal/mol):

{"reaction": "C=CC1CC1S + O → OCCC1CC1S", "type": "addition of water to the C=C bond", "heat_of_reaction_kcal_per_mol": -8.6}